## Conformers, calculated (gas phase, atoms numbered as in the SMILES, hydrogens last, machine-learned potential, ±0.004 eV)

### C=C[C@H](C#CC)N/C=C\CCl

| conformer | shape | energy above the lowest (eV) |
| --- | --- | --- |
| 1 | C1-C2-C3-C4 1°; C2-C3-N7-C8 -165°; C3-N7-C8-C9 -161°; C8-C9-C10-Cl11 69° | 0.000 |
| 2 | C1-C2-C3-C4 -1°; C2-C3-N7-C8 65°; C3-N7-C8-C9 163°; C8-C9-C10-Cl11 -70° | 0.007 |
| 3 | C1-C2-C3-C4 -1°; C2-C3-N7-C8 66°; C3-N7-C8-C9 161°; C8-C9-C10-Cl11 -69° | 0.008 |
| 4 | C1-C2-C3-C4 -120°; C2-C3-N7-C8 -70°; C3-N7-C8-C9 -166°; C8-C9-C10-Cl11 70° | 0.033 |
| 5 | C1-C2-C3-C4 -2°; C2-C3-N7-C8 62°; C3-N7-C8-C9 145°; C8-C9-C10-Cl11 77° | 0.045 |

### C#CC/C=C\[C@H]1C[C@H]1C=O

| conformer | shape | energy above the lowest (eV) |
| --- | --- | --- |
| 1 | C2-C3-C4-C5 124°; C4-C5-C6-C7 147°; C7-C8-C9-O10 16° | 0.000 |
| 2 | C2-C3-C4-C5 -120°; C4-C5-C6-C7 151°; C7-C8-C9-O10 17° | 0.001 |
| 3 | C2-C3-C4-C5 -122°; C4-C5-C6-C7 -142°; C7-C8-C9-O10 -156° | 0.042 |
| 4 | C2-C3-C4-C5 -121°; C4-C5-C6-C7 -151°; C7-C8-C9-O10 -154° | 0.043 |
| 5 | C2-C3-C4-C5 -120°; C4-C5-C6-C7 80°; C7-C8-C9-O10 23° | 0.092 |